**Computed bonds broken and formed (isolated molecules, 298.15 K, bond dissociation enthalpies in kJ/mol, ±3 kJ/mol)**

C=CCCC(C=C)c1ccc(F)cc1 + chloromethane, CCl -> C=CC(CCC)c1ccc(F)cc1 + vinyl chloride, C=CCl
Broken: C-C in C=CCCC(C=C)c1ccc(F)cc1 423.1, C-Cl in chloromethane, CCl 349.7
Formed: C-C in C=CC(CCC)c1ccc(F)cc1 375.2, C-Cl in vinyl chloride, C=CCl 396.0
ΔH = 772.8 - 771.2 = 1.6 kJ/mol

C=CCCC(C=C)c1ccc([N+](=O)[O-])cc1 + hydrogen bromide, Br -> C=CC(CBr)c1ccc([N+](=O)[O-])cc1 + propene, C=CC
Broken: C-C in C=CCCC(C=C)c1ccc([N+](=O)[O-])cc1 319.1, Br-H in hydrogen bromide, Br 364.7
Formed: C-Br in C=CC(CBr)c1ccc([N+](=O)[O-])cc1 296.9, C-H in propene, C=CC 365.6
ΔH = 683.8 - 662.5 = 21.3 kJ/mol

C=CCCC(C=C)c1ccco1 + hydrogen, [H][H] -> propene, C=CC + C=CC(C)c1ccco1
Broken: C-C in C=CCCC(C=C)c1ccco1 321.5, H-H in hydrogen, [H][H] 435.4
Formed: C-H in propene, C=CC 365.6, C-H in C=CC(C)c1ccco1 429.6
ΔH = 756.9 - 795.2 = -38.3 kJ/mol